**Geometry and vibrations, calculated (gas phase, Å, at the energy minimum)**

ClC/C=N\Cc1ccccc1, C9H10ClN:

21
ClC/C=N\Cc1ccccc1 C9H10ClN
Cl -3.64 -0.22 -2.02
H 2.83 0.76 -1.83
H 0.17 -2.25 1.47
C 0.58 -0.43 0.43
C -2.13 -0.33 -1.08
H 2.84 2.66 -0.23
C 1.39 -0.37 -0.70
H -1.64 0.64 -1.12
C 2.21 0.73 -0.94
N -1.63 -1.28 1.16
H -3.42 -0.45 0.70
H 1.40 2.57 1.78
H -0.04 0.61 2.20
C 1.40 1.75 1.09
C -2.42 -0.72 0.34
H 1.39 -1.19 -1.41
C -0.29 -1.63 0.69
H -1.48 -1.06 -1.58
C 2.21 1.80 -0.05
C 0.60 0.65 1.32
H -0.34 -2.24 -0.22

Harmonic vibrations (cm^-1): 22, 34, 54, 132, 184, 234, 316, 356, 408, 434, 479, 550, 627, 629, 710, 750, 764, 820, 852, 863, 925, 966, 991, 992, 1008, 1016, 1022, 1050, 1078, 1105, 1174, 1195, 1200, 1220, 1249, 1281, 1324, 1351, 1370, 1398, 1460, 1487, 1513, 1533, 1632, 1654, 1703, 3024, 3083, 3086, 3123, 3145, 3168, 3182, 3191, 3199, 3209
Zero-point energy: 106.5 kcal/mol
Entropy at 298.15 K (vibrations below 60 cm^-1 counted as 60): 425.5 J/(mol K)
Rotational constants (GHz): 1.648, 0.512, 0.459

ClC/N=C\CC1CC1, C6H10ClN:

18
ClC/N=C\CC1CC1 C6H10ClN
H 3.06 -0.10 0.36
H -1.27 -0.20 0.58
H -3.05 -0.36 -2.56
C 2.16 0.32 0.78
H 0.33 1.58 -1.38
C -2.37 -0.32 -1.72
H 1.01 0.15 2.67
N -1.28 0.58 -2.03
H 1.94 -1.36 2.23
H 2.13 1.40 0.81
C -0.46 0.88 -1.10
C -0.40 0.39 0.32
H 0.92 -1.32 -0.04
Cl -1.80 -2.01 -1.50
C 0.86 -0.41 0.54
H -2.91 -0.05 -0.82
C 1.49 -0.43 1.90
H -0.37 1.27 0.97

Harmonic vibrations (cm^-1): 43, 70, 98, 153, 223, 287, 381, 399, 518, 609, 728, 778, 817, 838, 862, 924, 951, 983, 1012, 1016, 1052, 1077, 1093, 1145, 1173, 1204, 1221, 1228, 1273, 1311, 1324, 1411, 1420, 1472, 1482, 1518, 1519, 1709, 3030, 3077, 3101, 3116, 3142, 3148, 3169, 3174, 3230, 3243
Zero-point energy: 95.4 kcal/mol
Entropy at 298.15 K (vibrations below 60 cm^-1 counted as 60): 390.2 J/(mol K)
Rotational constants (GHz): 3.134, 0.910, 0.771